Calculated positions (Å) and forces (eV/Å, ±0.009), a distorted molecule. Atoms in the order of the SMILES, hydrogens last

CS[SiH2]CBr:

Energy above the relaxed shape: 0.09 eV

12
positions, forces
C 1.53 0.57 -1.32 0.99 -0.68 -1.37
S 0.05 -0.35 -1.82 -0.11 -0.04 0.18
Si -0.56 -1.04 0.10 0.78 0.27 0.43
C -1.22 0.36 1.14 -1.24 0.79 -0.58
Br -1.78 -0.31 2.87 0.02 -0.16 0.19
H 2.29 -0.09 -0.89 -0.25 0.04 0.02
H 1.35 1.38 -0.67 -0.42 0.81 0.76
H 1.96 0.98 -2.26 -0.30 -0.21 0.48
H 0.61 -1.55 0.86 -0.16 -0.04 -0.25
H -1.58 -2.06 -0.05 -0.28 -0.20 -0.13
H -2.13 0.82 0.69 0.62 -0.46 0.27
H -0.55 1.20 1.34 0.35 -0.12 -0.01